Bond dissociation enthalpies of CC(c1cc[nH]n1)C(Cn1cnc([N+](=O)[O-])n1)B(O)O, calculated (gas phase, 298.15 K, some bonds left out, ±3 kJ/mol)

bond: radicals formed | bond dissociation enthalpy (kJ/mol)
B-O: CC(c1cc[nH]n1)C([B]O)Cn1cnc([N+](=O)[O-])n1 + [OH] | 629
C-H: CC(c1[c]c[nH]n1)C(Cn1cnc([N+](=O)[O-])n1)B(O)O + [H] | 504
C-H: CC(c1c[c][nH]n1)C(Cn1cnc([N+](=O)[O-])n1)B(O)O + [H] | 504
C-H: CC(c1cc[nH]n1)C(Cn1[c]nc([N+](=O)[O-])n1)B(O)O + [H] | 499
O-H: CC(c1cc[nH]n1)C(Cn1cnc([N+](=O)[O-])n1)B([O])O + [H] | 481
C-C: C[CH]C(Cn1cnc([N+](=O)[O-])n1)B(O)O + [c]1cc[nH]n1 | 471
N-H: CC(C1=N[N]C=C1)C(Cn1cnc([N+](=O)[O-])n1)B(O)O + [H] | 451
C-B: CC([CH]Cn1cnc([N+](=O)[O-])n1)c1cc[nH]n1 + O[B]O | 445
C-N: [CH2]C(B(O)O)C(C)c1cc[nH]n1 + O=[N+]([O-])C1=N[N]C=N1 | 436
C-H: [CH2]C(c1cc[nH]n1)C(Cn1cnc([N+](=O)[O-])n1)B(O)O + [H] | 423
C-H: CC(c1cc[nH]n1)C([CH]n1cnc([N+](=O)[O-])n1)B(O)O + [H] | 391
C-H: CC([C](Cn1cnc([N+](=O)[O-])n1)B(O)O)c1cc[nH]n1 + [H] | 388
C-H: C[C](c1cc[nH]n1)C(Cn1cnc([N+](=O)[O-])n1)B(O)O + [H] | 364
C-C: CC([CH]B(O)O)c1cc[nH]n1 + [CH2]n1cnc([N+](=O)[O-])n1 | 351
C-C: [CH3] + O=[N+]([O-])c1ncn(CC([CH]c2cc[nH]n2)B(O)O)n1 | 342
C-C: C[CH]c1cc[nH]n1 + O=[N+]([O-])c1ncn(C[CH]B(O)O)n1 | 335